# Computed isomers (isolated molecules, 298.15 K)

## C8H8N2O2S (±0.02 eV)

isomer                            ΔH relative to the lowest isomer listed (eV)
N[C@@H]1C(=O)NC(=O)[C@H]1c1cccs1  0.000
NC(=O)/C=N/C(=O)Cc1cccs1          0.794
N#Cc1ccc(CS(N)(=O)=O)cc1          0.853
N#CCNS(=O)(=O)c1ccccc1            1.473
c1ncc2c(n1)[C@@H]1OCO[C@@H]1SC2   1.531
O=C(CS)O/N=C/c1ccncc1             2.428

## C16H18N2O2S2 (±0.014 eV)

isomer                                                ΔH relative to the lowest isomer listed (eV)
CS[C@@H]1CS[C@@H](C#Cc2ccc(NC(C)=O)cc2)[C@H]1/C=N/O   0.000
CS[C@@H]1CS[C@@H](C#Cc2ccc(NC(C)=O)cc2)[C@@H]1/C=N\O  0.044
CS[C@@H]1CS[C@H](C#Cc2ccc(NC(C)=O)cc2)[C@@H]1/C=N/O   0.049
CS[C@@H]1CS[C@H](C#Cc2ccc(NC(C)=O)cc2)[C@@H]1/C=N\O   0.070

## C11H22N2O3S (±0.03 eV)

isomer                                           ΔH relative to the lowest isomer listed (eV)
NC[C@@H]1CN(C(=O)CCO)CCC[C@@](O)(S)C1            0.000
NS(=O)(=O)[C@@H]1C[C@@H](CCO)[C@H]2CNCC[C@H]2C1  0.168
CO[C@@]1(NCC(=O)O)CCSCC[C@@H](CN)C1              0.315

## C16H25FN2O3 (±0.04 eV)

isomer                                                ΔH relative to the lowest isomer listed (eV)
Cc1c(NC(=O)[C@@H]2CCC[C@@H](C(C)(C)C)O2)[nH]c(CF)c1O  0.000
CO[C@@H]1[C@H](CCN(C)c2ccoc2F)CCC[C@@H]1NC(C)=O       1.482

## C10H15N5O3S (±0.013 eV)

isomer                                       ΔH relative to the lowest isomer listed (eV)
C#C[C@@]1(NC)CCC[C@H](NS(=O)(=O)c2nnno2)C1   0.000
C#C[C@@]1(NC)CCC[C@@H](NS(=O)(=O)c2nnno2)C1  0.163

## C13H18S (±0.01 eV)

isomer                        ΔH relative to the lowest isomer listed (eV)
CS[C@@H]1CCCC[C@H]1c1ccccc1   0.000
CS[C@@H]1CCCC[C@@H]1c1ccccc1  0.029

## C14H17FO2 (±0.03 eV)

isomer                              ΔH relative to the lowest isomer listed (eV)
CC(C)(C)/C=C/C(=O)OCc1ccc(F)cc1     0.000
C=C[C@@H](OC(=O)CC(C)C)c1ccc(F)cc1  0.104
CC(=O)O[C@@H](Cc1ccc(F)cc1)C1CCC1   0.211
O=C(CC1CCC1)C[C@@H](O)c1ccc(F)cc1   0.740

## C7H10O3S (±0.009 eV)

isomer                           ΔH relative to the lowest isomer listed (eV)
CS[C@@H]1C[C@@H](C(C)=O)C(=O)O1  0.000
CS[C@@H]1C[C@H](C(C)=O)C(=O)O1   0.055